Reaction energies, calculated (isolated molecules, 298.15 K, from a machine-learned potential, ±0.03 eV)

reaction,type,heat of reaction (eV)
Brc1ccc(-c2ccncc2)o1 + Cl = Clc1ccc(-c2ccncc2)o1 + Br,exchange of bromine for chlorine,0.032
Brc1ccc(-c2ccncc2)o1 + O[N+](=O)[O-] = O=[N+]([O-])c1cc(Br)oc1-c1ccncc1 + O,nitration of the aromatic ring with nitric acid,-0.984